## Geometry of C1C[C@@H]2[C@@H]3SCC[C@@H]3OC[C@@H]2N1, C9H15NOS (computed, gas phase, Å, at the energy minimum)

27
C1C[C@@H]2[C@@H]3SCC[C@@H]3OC[C@@H]2N1
O -1.837 0.735 -0.569
C 0.144 -1.222 -0.398
H -1.193 2.998 -1.674
H 1.575 -2.448 2.391
H 0.364 -0.483 2.234
H -0.908 1.032 1.274
C 0.471 2.692 -0.301
C 1.321 -1.981 0.248
N -0.167 -1.320 2.008
H 2.185 -1.323 0.352
C 0.511 0.109 -1.040
H -1.085 0.529 -2.420
H 1.632 -2.844 -0.339
H 0.320 2.477 -2.436
H -0.307 -1.826 -1.190
H 1.125 3.550 -0.433
H -0.191 2.883 0.542
H 0.261 -3.316 1.596
S 1.499 1.228 0.039
H -1.646 -1.823 0.645
C -0.878 -1.055 0.757
H -2.501 0.276 1.266
H 1.112 -0.071 -1.932
C -0.734 0.899 -1.454
C -1.543 0.310 0.754
C -0.320 2.358 -1.559
C 0.793 -2.363 1.640

Rotational constants (GHz): 1.482, 0.746, 0.638